**Calculated electron affinities of radicals (gas phase, 298.15 K, machine-learned potential, ±0.6 kcal/mol)**

radical                                  anion                                     electron affinity (kcal/mol)
[NH]c1ccc2c(C(N)=O)c[nH]c2c1             [NH-]c1ccc2c(C(N)=O)c[nH]c2c1             41.0
NC(=O)c1ccc2c(C[O])c[nH]c2c1             NC(=O)c1ccc2c(C[O-])c[nH]c2c1             50.9
NC(=O)C1=C[N]c2cc(N)ccc21                NC(=O)c1c[n-]c2cc(N)ccc12                 61.2
[NH]C(=O)c1c[nH]c2cc(N)ccc12             [NH-]C(=O)c1c[nH]c2cc(N)ccc12             64.0
[NH]C(=O)c1c[nH]c2cc(C3CC3)ccc12         [NH-]C(=O)c1c[nH]c2cc(C3CC3)ccc12         65.7
NC(=O)C1=C[N]c2cc(C3CC3)ccc21            NC(=O)c1c[n-]c2cc(C3CC3)ccc12             66.8
NC(=O)c1ccc2c(c1)[N]C=C2CO               NC(=O)c1ccc2c(CO)c[n-]c2c1                69.5
[NH]C(=O)c1c[nH]c2cc(Cl)ccc12            [NH-]C(=O)c1c[nH]c2cc(Cl)ccc12            70.1
[NH]C(=O)c1ccc2c(CO)c[nH]c2c1            [NH-]C(=O)c1ccc2c(CO)c[nH]c2c1            70.2
[NH]C(=O)c1c[nH]c2cc(C(N)=O)ccc12        [NH-]C(=O)c1c[nH]c2cc(C(N)=O)ccc12        70.8
[NH]C(=O)c1ccc2c(C(=O)O)c[nH]c2c1        [NH-]C(=O)c1ccc2c(C(=O)O)c[nH]c2c1        72.1
[NH]C(=O)c1ccc2c(C(F)(F)F)c[nH]c2c1      [NH-]C(=O)c1ccc2c(C(F)(F)F)c[nH]c2c1      73.6
[NH]C(=O)c1ccc2c(C(N)=O)c[nH]c2c1        [NH-]C(=O)c1ccc2c(C(N)=O)c[nH]c2c1        73.8
NC(=O)C1=C[N]c2cc(Cl)ccc21               NC(=O)c1c[n-]c2cc(Cl)ccc12                74.0
[NH]C(=O)c1c[nH]c2cc([N+](=O)[O-])ccc12  [NH-]C(=O)c1c[nH]c2cc([N+](=O)[O-])ccc12  76.1
NC(=O)C1=C[N]c2cc(C(N)=O)ccc21           NC(=O)c1ccc2c(C(N)=O)c[n-]c2c1            76.7
NC(=O)c1ccc2c(c1)[N]C=C2C(=O)O           NC(=O)c1ccc2c(C(=O)O)c[n-]c2c1            79.9
NC(=O)c1ccc2c(c1)[N]C=C2C(F)(F)F         NC(=O)c1ccc2c(C(F)(F)F)c[n-]c2c1          80.1
NC(=O)C1=C[N]c2cc([N+](=O)[O-])ccc21     NC(=O)c1c[n-]c2cc([N+](=O)[O-])ccc12      84.3
NC(=O)c1ccc2c(C([O])=O)c[nH]c2c1         NC(=O)c1ccc2c(C(=O)[O-])c[nH]c2c1         84.6